Reaction energies (computed, gas phase, 298.15 K, ±2 to 4 kJ/mol):

reaction,type,reaction enthalpy (kJ/mol)
Brc1nccnn1 + O[N+](=O)[O-] (nitric acid) ⇌ O=[N+]([O-])c1cnnc(Br)n1 + O (water),nitration of the aromatic ring with nitric acid,-94.6
Brc1nccnn1 + Cl (hydrogen chloride) ⇌ Clc1nccnn1 + Br (hydrogen bromide),exchange of bromine for chlorine,0.8
C=C(C)C1CNC1=O + Cl (hydrogen chloride) ⇌ CC(C)(Cl)C1CNC1=O,addition of hydrogen chloride to the C=C bond,-77.5
C=C(C)C1CNC1=O + ClCl (chlorine) ⇌ C=C(C)C1(Cl)CNC1=O + Cl (hydrogen chloride),chlorination of a saturated carbon,-117.7
N#CCCCCCCc1ccccc1 + O[N+](=O)[O-] (nitric acid) ⇌ N#CCCCCCCc1cccc([N+](=O)[O-])c1 + O (water),nitration of the aromatic ring with nitric acid,-131.4
N#CCCCCCCc1ccccc1 + ClCl (chlorine) ⇌ N#CCCCCCC(Cl)c1ccccc1 + Cl (hydrogen chloride),chlorination of a saturated carbon,-124.7
CC=C=CB(O)O + Cl (hydrogen chloride) ⇌ CC=CC(Cl)B(O)O,addition of hydrogen chloride to the C=C bond,-85.3
CC=C=CB(O)O + BrBr (bromine) ⇌ CC=C(Br)C(Br)B(O)O,addition of bromine to the C=C bond,-146.5
Nc1cc([N+](=O)[O-])cc(Cc2ccccc2)n1 + O[N+](=O)[O-] (nitric acid) ⇌ Nc1nc(Cc2ccccc2)cc([N+](=O)[O-])c1[N+](=O)[O-] + O (water),nitration of the aromatic ring with nitric acid,-88.4
N#Cc1ccc(C=CCC=O)cc1 + Br (hydrogen bromide) ⇌ N#Cc1ccc(CC(Br)CC=O)cc1,addition of hydrogen bromide to the C=C bond,-65.2
N#Cc1ccc(C=CCC=O)cc1 + ClCl (chlorine) ⇌ N#Cc1ccc(C=CCC=O)cc1Cl + Cl (hydrogen chloride),chlorination of the aromatic ring,-114.3